Isomers, computed (isolated molecules, 298.15 K)

C3H2F2N2 (±0.3 kcal/mol):

{"isomer": "Fc1cc(F)[nH]n1", "relative_enthalpy_kcal_per_mol": 13.8}
{"isomer": "Fc1c[nH]c(F)n1", "relative_enthalpy_kcal_per_mol": 0.0}

C5H11N5OSi (±0.5 kcal/mol):

{"isomer": "C[Si](C)(C)/C(=N/O)c1nnn[nH]1", "relative_enthalpy_kcal_per_mol": 53.2}
{"isomer": "C[Si](C)(CC(N)=O)c1nnn[nH]1", "relative_enthalpy_kcal_per_mol": 0.0}

C14H24F3NO3 (±0.9 kcal/mol):

{"isomer": "CC(C)N1COC[C@@H]2C[C@@H](CCO)[C@@](CO)(C(F)(F)F)[C@@H]21", "relative_enthalpy_kcal_per_mol": 18.1}
{"isomer": "N[C@@]1(CO)CC[C@H](C(=O)CCCO)C[C@H](C(F)(F)F)CC1", "relative_enthalpy_kcal_per_mol": 0.0}

C8H11NO (±0.2 kcal/mol):

{"isomer": "C=C(C)C/C(C#CC)=N\\O", "relative_enthalpy_kcal_per_mol": 1.0}
{"isomer": "C=C(C)C/C(C#CC)=N/O", "relative_enthalpy_kcal_per_mol": 0.0}

C15H16N4O3 (±0.3 kcal/mol):

{"isomer": "CC(C)[C@@H]1CO[C@H](OC(=O)c2ccnnc2)c2nccnc21", "relative_enthalpy_kcal_per_mol": 0.2}
{"isomer": "CC(C)[C@@H]1CO[C@@H](OC(=O)c2ccnnc2)c2nccnc21", "relative_enthalpy_kcal_per_mol": 0.0}

C8H8O3 (±0.5 kcal/mol):

{"isomer": "C1=C[C@@H](c2ccco2)OOC1", "relative_enthalpy_kcal_per_mol": 86.9}
{"isomer": "C#C[C@@H]1COC(=O)[C@H]1[C@H]1CO1", "relative_enthalpy_kcal_per_mol": 56.0}
{"isomer": "C#CC[C@@H]1C(=O)OC[C@H]1C=O", "relative_enthalpy_kcal_per_mol": 33.6}
{"isomer": "O=C(O)[C@@H]1C[C@H]1c1ccco1", "relative_enthalpy_kcal_per_mol": 8.4}
{"isomer": "O=C1OCC[C@@H]1c1ccco1", "relative_enthalpy_kcal_per_mol": 1.2}
{"isomer": "O=C1C[C@@H](c2ccco2)CO1", "relative_enthalpy_kcal_per_mol": 0.0}